**Computed bond lengths and angles (gas phase, atoms numbered as in the SMILES, hydrogens last)**

C#Cc1cc(Cl)c(C(=O)Nc2nnn[nH]2)c(/C=C\C(F)F)c1

bond: length (Å)
- C1#C2: 1.206
- C2-C3: 1.429
- C3:C4: 1.394
- C4:C5: 1.387
- C5-Cl6: 1.731
- C5:C7: 1.393
- C7-C8: 1.498
- C8=O9: 1.218
- C8-N10: 1.365
- N10-C11: 1.377
- C11:N12: 1.311
- N12:N13: 1.363
- N13:N14: 1.286
- N14:N15: 1.350
- C7:C16: 1.407
- C16-C17: 1.477
- C17=C18: 1.336
- C18-C19: 1.490
- C19-F20: 1.365
- C19-F21: 1.357
- C16:C22: 1.392
- C22:C3: 1.398
- N15:C11: 1.336

angle: value (degrees)
- C1-C2-C3: 179.6
- C2-C3-C4: 120.1
- C2-C3-C22: 120.2
- C4-C3-C22: 119.7
- C3-C4-C5: 119.3
- C4-C5-Cl6: 118.0
- C4-C5-C7: 121.6
- Cl6-C5-C7: 120.4
- C5-C7-C8: 121.6
- C5-C7-C16: 119.2
- C8-C7-C16: 119.2
- C7-C8-O9: 122.6
- C7-C8-N10: 115.0
- O9-C8-N10: 122.3

O=C=C(CC1CCC1)c1ccco1

bond: length (Å)
- O1=C2: 1.162
- C2=C3: 1.321
- C3-C4: 1.513
- C4-C5: 1.516
- C5-C6: 1.545
- C6-C7: 1.544
- C7-C8: 1.545
- C3-C9: 1.448
- C9:C10: 1.361
- C10:C11: 1.434
- C11:C12: 1.352
- C12:O13: 1.366
- C8-C5: 1.544
- O13:C9: 1.361

angle: value (degrees)
- O1-C2-C3: 178.0
- C2-C3-C4: 119.5
- C2-C3-C9: 120.2
- C4-C3-C9: 120.3
- C3-C4-C5: 112.7
- C4-C5-C6: 118.3
- C4-C5-C8: 118.3
- C6-C5-C8: 88.3
- C5-C6-C7: 88.2
- C6-C7-C8: 88.3
- C7-C8-C5: 88.2
- C3-C9-C10: 132.1
- C3-C9-O13: 117.6
- C10-C9-O13: 110.3

C#C[C@@H]1CCCC[C@H]1C(C)=O

bond: length (Å)
- C1#C2: 1.206
- C2-C3: 1.464
- C3-C4: 1.533
- C4-C5: 1.523
- C5-C6: 1.524
- C6-C7: 1.523
- C7-C8: 1.530
- C8-C9: 1.522
- C9-C10: 1.502
- C9=O11: 1.212
- C8-C3: 1.540

angle: value (degrees)
- C1-C2-C3: 178.1
- C2-C3-C4: 111.0
- C2-C3-C8: 110.5
- C4-C3-C8: 110.9
- C3-C4-C5: 111.2
- C4-C5-C6: 110.9
- C5-C6-C7: 110.8
- C6-C7-C8: 111.6
- C7-C8-C9: 109.7
- C7-C8-C3: 110.5
- C9-C8-C3: 109.6
- C8-C9-C10: 117.3
- C8-C9-O11: 120.3
- C10-C9-O11: 122.5

C=CC(C=C)S/C=C/C1CC1

bond: length (Å)
- C1=C2: 1.332
- C2-C3: 1.500
- C3-C4: 1.493
- C4=C5: 1.332
- C3-S6: 1.837
- S6-C7: 1.752
- C7=C8: 1.337
- C8-C9: 1.470
- C9-C10: 1.510
- C10-C11: 1.497
- C11-C9: 1.510

angle: value (degrees)
- C1-C2-C3: 125.1
- C2-C3-C4: 114.9
- C2-C3-S6: 109.7
- C4-C3-S6: 110.6
- C3-C4-C5: 123.7
- C3-S6-C7: 100.7
- S6-C7-C8: 121.9
- C7-C8-C9: 124.1
- C8-C9-C10: 118.8
- C8-C9-C11: 118.7
- C10-C9-C11: 59.4
- C9-C10-C11: 60.3
- C10-C11-C9: 60.3